Enthalpies of homolysis, calculated (gas phase, 298.15 K, from a machine-learned potential, ±0.5 kcal/mol)

N#CC1CN(C(F)(F)F)CCO1:

bond: radicals formed | enthalpy of homolysis (kcal/mol)
C-C: [C]#N + FC(F)(F)N1C[CH]OCC1 | 113.4
C-N: N#CC1C[N]CCO1 + F[C](F)F | 96.0
C-F: N#CC1CN([C](F)F)CCO1 + fluorine atom, [F] | 124.9
C-H: N#C[C]1CN(C(F)(F)F)CCO1 + hydrogen atom, [H] | 89.2
C-H: N#CC1[CH]N(C(F)(F)F)CCO1 + hydrogen atom, [H] | 95.8
C-H: N#CC1CN(C(F)(F)F)[CH]CO1 + hydrogen atom, [H] | 96.3
C-H: N#CC1CN(C(F)(F)F)C[CH]O1 + hydrogen atom, [H] | 98.5

N#CC1CN(C(N)=O)CCO1:

C-C: [C]#N + NC(=O)N1C[CH]OCC1 | 114.5
C-N: N#CC1C[N]CCO1 + N[C]=O | 89.6
C-N: N#CC1CN([C]=O)CCO1 + amino radical, [NH2] | 96.2
C-H: N#C[C]1CN(C(N)=O)CCO1 + hydrogen atom, [H] | 89.5
C-H: N#CC1[CH]N(C(N)=O)CCO1 + hydrogen atom, [H] | 92.8
N-H: N#CC1CN(C([NH])=O)CCO1 + hydrogen atom, [H] | 106.9
C-H: N#CC1CN(C(N)=O)[CH]CO1 + hydrogen atom, [H] | 93.1
C-H: N#CC1CN(C(N)=O)C[CH]O1 + hydrogen atom, [H] | 98.6